# Computed bonds broken and formed (gas phase, 298.15 K, bond dissociation enthalpies in kJ/mol, machine-learned potential, ±2 kJ/mol)

CSc1cnccc1OC(C)=O + O → CSc1cnccc1O + CC(=O)O: ΔH -25 kJ/mol
  broken: C-O in CSc1cnccc1OC(C)=O 419, O-H in O 496
  formed: C-O in CSc1cnccc1O 483, O-H in CC(=O)O 457